Calculated acidities (gas phase, 298.15 K, from a machine-learned potential, ±0.5 kcal/mol)

**C#Cn1cnc(N)c1**

ion formed: atom | deprotonation enthalpy (kcal/mol)
[C-]#Cn1cnc(N)c1: C | 364.5
C#Cn1cnc([NH-])c1: N | 368.9

**C#Cn1cnc(NO)c1**

C#Cn1cnc([N-]O)c1: N | 360.6
[C-]#Cn1cnc(NO)c1: C | 361.8
C#Cn1cnc(N[O-])c1: O | 363.9

**C#Cn1cncc1CN**

[C-]#Cn1cncc1CN: C | 358.0
C#Cn1cncc1C[NH-]: N | 387.2

**C#Cn1cncn1**

[C-]#Cn1cncn1: C | 359.6

**C#Cn1cnnc1N=Cn1nccn1**

[C-]#Cn1cnnc1N=Cn1nccn1: C | 358.5

**C#Cn1cnnn1**

[C-]#Cn1cnnn1: C | 351.9